Electron affinities of radicals, calculated (gas phase, 298.15 K, ±0.5 kcal/mol):

| radical | anion | electron affinity (kcal/mol) |
| --- | --- | --- |
| [O]Cc1ccc2ccc([N+](=O)[O-])nc2c1 | O=[N+]([O-])c1ccc2ccc(C[O-])cc2n1 | 61.5 |
| [C]#Cc1cccc2cc(Cl)[nH]c12 | [C-]#Cc1cccc2cc(Cl)[nH]c12 | 77.5 |
| C#Cc1cccc2c1[N]C(Cl)=C2 | C#Cc1cccc2cc(Cl)[n-]c12 | 68.6 |